Computed isomers of C4H5ClO2S (gas phase, 298.15 K, ±0.18 kcal/mol)

| isomer | relative enthalpy (kcal/mol) |
| --- | --- |
| O=C(/C=C/S)OCCl | 0.0 |
| O=C(/C=C\S)OCCl | 0.0 |